# Calculated geometry (isolated molecules, Å, at the energy minimum)

## Br[C@H]1C[C@H]2CC[C@@H]2CNN1, C7H13BrN2

Rotational constants (GHz): 1.936, 0.536, 0.470

23
Br[C@H]1C[C@H]2CC[C@@H]2CNN1
Br 0.24 -2.30 2.81
C 0.97 -0.69 1.78
C 1.13 -1.11 0.31
C 0.70 0.00 -0.63
C 0.68 -0.15 -2.16
C -0.61 0.70 -2.16
C -0.82 0.25 -0.70
C -1.41 1.09 0.40
N -1.16 0.53 1.72
N 0.22 0.48 2.03
H 1.93 -0.56 2.26
H 2.17 -1.39 0.15
H 0.52 -1.99 0.10
H 1.20 0.94 -0.37
H 0.47 -1.18 -2.46
H 1.54 0.21 -2.72
H -1.38 0.47 -2.89
H -0.38 1.77 -2.22
H -1.31 -0.73 -0.71
H -0.99 2.10 0.39
H -2.50 1.19 0.30
H -1.55 -0.41 1.80
H 0.34 0.77 2.99

## Br[C@H]1C[C@@H]2CC[C@H]2CNN1, C7H13BrN2

Rotational constants (GHz): 2.030, 0.503, 0.419

23
Br[C@H]1C[C@@H]2CC[C@H]2CNN1
Br 2.47 -0.98 2.85
C 1.10 -0.34 1.61
C 1.67 -0.26 0.20
C 0.53 -0.23 -0.80
C 0.58 0.56 -2.12
C -0.93 0.83 -1.94
C -0.74 0.57 -0.43
C -1.77 -0.16 0.39
N -1.31 -0.51 1.74
N -0.07 -1.21 1.71
H 0.85 0.65 1.99
H 2.32 -1.12 0.02
H 2.28 0.64 0.13
H 0.21 -1.25 -1.01
H 1.16 1.48 -2.01
H 0.91 0.03 -3.01
H -1.53 0.04 -2.40
H -1.32 1.80 -2.25
H -0.45 1.51 0.06
H -2.05 -1.08 -0.11
H -2.68 0.44 0.52
H -1.21 0.34 2.29
H -0.03 -1.76 2.56